**Enthalpies of homolysis (calculated, isolated molecules, 298.15 K, ±0.6 kcal/mol)**

CC(=O)NCOC(=O)NCC=O

bond: radicals formed | enthalpy of homolysis (kcal/mol)
N-H: CC(=O)[N]COC(=O)NCC=O + [H] | 109.7
N-H: CC(=O)NCOC(=O)[N]CC=O + [H] | 108.8
C-N: CC(=O)NCO[C]=O + [NH]CC=O | 102.5
C-O: CC(=O)NC[O] + O=[C]NCC=O | 100.4
C-H: CC(=O)N[CH]OC(=O)NCC=O + [H] | 99.0
C-N: CC([NH])=O + [CH2]OC(=O)NCC=O | 98.6
C-H: [CH2]C(=O)NCOC(=O)NCC=O + [H] | 98.4
C-N: C[C]=O + [NH]COC(=O)NCC=O | 97.7
C-H: CC(=O)NCOC(=O)NC[C]=O + [H] | 90.5
C-N: CC(=O)NCOC([NH])=O + [CH2]C=O | 89.5
C-C: [CH3] + O=[C]NCOC(=O)NCC=O | 89.3
C-O: [CH2]NC(C)=O + [O]C(=O)NCC=O | 86.8
C-H: CC(=O)NCOC(=O)N[CH]C=O + [H] | 80.0
C-C: [CH2]NC(=O)OCNC(C)=O + [CH]=O | 76.6

CC(=O)NCOC(=O)NCCc1ccccc1

C-H: CC(=O)NCOC(=O)NCCc1cc[c]cc1 + [H] | 113.0
C-H: CC(=O)NCOC(=O)NCCc1[c]cccc1 + [H] | 112.7
C-H: CC(=O)NCOC(=O)NCCc1c[c]ccc1 + [H] | 112.5
N-H: CC(=O)[N]COC(=O)NCCc1ccccc1 + [H] | 111.2
N-H: CC(=O)NCOC(=O)[N]CCc1ccccc1 + [H] | 110.1
C-C: [CH2]CNC(=O)OCNC(C)=O + [c]1ccccc1 | 104.5
C-N: CC(=O)NCO[C]=O + [NH]CCc1ccccc1 | 104.3
C-O: CC(=O)NC[O] + O=[C]NCCc1ccccc1 | 101.3
C-N: CC([NH])=O + [CH2]OC(=O)NCCc1ccccc1 | 99.5
C-N: C[C]=O + [NH]COC(=O)NCCc1ccccc1 | 99.3
C-N: CC(=O)NCOC([NH])=O + [CH2]Cc1ccccc1 | 99.2
C-H: CC(=O)N[CH]OC(=O)NCCc1ccccc1 + [H] | 98.8
C-H: [CH2]C(=O)NCOC(=O)NCCc1ccccc1 + [H] | 98.4
C-H: CC(=O)NCOC(=O)N[CH]Cc1ccccc1 + [H] | 94.1
C-H: CC(=O)NCOC(=O)NC[CH]c1ccccc1 + [H] | 90.6
C-C: [CH3] + O=[C]NCOC(=O)NCCc1ccccc1 | 89.0
C-O: [CH2]NC(C)=O + [O]C(=O)NCCc1ccccc1 | 87.3
C-C: [CH2]NC(=O)OCNC(C)=O + [CH2]c1ccccc1 | 72.9

CC(=O)NCOC(=O)NCCl

N-H: CC(=O)[N]COC(=O)NCCl + [H] | 111.3
N-H: CC(=O)NCOC(=O)[N]CCl + [H] | 111.0
C-N: CC(=O)NCO[C]=O + [NH]CCl | 102.7
C-O: CC(=O)NC[O] + O=[C]NCCl | 102.6
C-H: CC(=O)N[CH]OC(=O)NCCl + [H] | 101.0
C-N: CC([NH])=O + [CH2]OC(=O)NCCl | 99.8
C-N: C[C]=O + [NH]COC(=O)NCCl | 98.7
C-H: [CH2]C(=O)NCOC(=O)NCCl + [H] | 98.4
C-N: CC(=O)NCOC([NH])=O + [CH2]Cl | 96.3
C-H: CC(=O)NCOC(=O)N[CH]Cl + [H] | 95.8
C-C: [CH3] + O=[C]NCOC(=O)NCCl | 89.4
C-O: [CH2]NC(C)=O + [O]C(=O)NCCl | 88.7
C-Cl: [CH2]NC(=O)OCNC(C)=O + [Cl] | 78.8

CC(=O)NCOC(=O)NCN(C)C

N-H: CC(=O)[N]COC(=O)NCN(C)C + [H] | 111.0
N-H: CC(=O)NCOC(=O)[N]CN(C)C + [H] | 108.8
C-N: CC(=O)NCO[C]=O + CN(C)C[NH] | 103.9
C-O: CC(=O)NC[O] + CN(C)CN[C]=O | 100.8
C-N: CC([NH])=O + [CH2]OC(=O)NCN(C)C | 99.6
C-N: C[C]=O + CN(C)CNC(=O)OC[NH] | 98.9
C-H: [CH2]C(=O)NCOC(=O)NCN(C)C + [H] | 98.8
C-H: CC(=O)N[CH]OC(=O)NCN(C)C + [H] | 98.3
C-H: CC(=O)NCOC(=O)N[CH]N(C)C + [H] | 94.4
C-H: [CH2]N(C)CNC(=O)OCNC(C)=O + [H] | 93.5
C-N: CC(=O)NCOC([NH])=O + [CH2]N(C)C | 92.2
C-C: [CH3] + CN(C)CNC(=O)OCN[C]=O | 89.0
C-O: [CH2]NC(C)=O + CN(C)CNC([O])=O | 87.3
C-N: C[N]CNC(=O)OCNC(C)=O + [CH3] | 80.1
C-N: [CH2]NC(=O)OCNC(C)=O + C[N]C | 76.6

CC(=O)NCOC(=O)NCO

N-H: CC(=O)[N]COC(=O)NCO + [H] | 111.3
N-H: CC(=O)NCOC(=O)[N]CO + [H] | 110.1
O-H: CC(=O)NCOC(=O)NC[O] + [H] | 107.4
C-N: CC(=O)NCO[C]=O + [NH]CO | 104.1
C-O: CC(=O)NC[O] + O=[C]NCO | 102.3
C-N: CC([NH])=O + [CH2]OC(=O)NCO | 99.6
C-N: CC(=O)NCOC([NH])=O + [CH2]O | 99.3
C-H: CC(=O)N[CH]OC(=O)NCO + [H] | 98.8
C-N: C[C]=O + [NH]COC(=O)NCO | 98.5
C-H: [CH2]C(=O)NCOC(=O)NCO + [H] | 98.4
C-H: CC(=O)NCOC(=O)N[CH]O + [H] | 94.6
C-O: [CH2]NC(=O)OCNC(C)=O + [OH] | 93.2
C-C: [CH3] + O=[C]NCOC(=O)NCO | 89.3
C-O: [CH2]NC(C)=O + [O]C(=O)NCO | 88.5

CC(=O)NCOC(=O)NCS(C)(=O)=O

N-H: CC(=O)NCOC(=O)[N]CS(C)(=O)=O + [H] | 110.7
N-H: CC(=O)[N]COC(=O)NCS(C)(=O)=O + [H] | 109.8
C-H: [CH2]S(=O)(=O)CNC(=O)OCNC(C)=O + [H] | 104.4
C-N: CC(=O)NCO[C]=O + CS(=O)(=O)C[NH] | 103.9
C-O: CC(=O)NC[O] + CS(=O)(=O)CN[C]=O | 102.4
C-H: CC(=O)N[CH]OC(=O)NCS(C)(=O)=O + [H] | 100.3
C-N: CC(=O)NCOC([NH])=O + [CH2]S(C)(=O)=O | 100.2
C-N: CC([NH])=O + [CH2]OC(=O)NCS(C)(=O)=O | 99.9
C-H: [CH2]C(=O)NCOC(=O)NCS(C)(=O)=O + [H] | 99.2
C-N: C[C]=O + CS(=O)(=O)CNC(=O)OC[NH] | 98.0
C-H: CC(=O)NCOC(=O)N[CH]S(C)(=O)=O + [H] | 94.1
C-C: [CH3] + CS(=O)(=O)CNC(=O)OCN[C]=O | 91.4
C-O: [CH2]NC(C)=O + CS(=O)(=O)CNC([O])=O | 89.1
C-S: CC(=O)NCOC(=O)NC[S](=O)=O + [CH3] | 72.8
C-S: [CH2]NC(=O)OCNC(C)=O + C[S](=O)=O | 65.9

CC(=O)NCOC(=O)NCc1ccccc1

C-H: CC(=O)NCOC(=O)NCc1cc[c]cc1 + [H] | 112.7
C-H: CC(=O)NCOC(=O)NCc1c[c]ccc1 + [H] | 112.6
C-H: CC(=O)NCOC(=O)NCc1[c]cccc1 + [H] | 112.2
N-H: CC(=O)[N]COC(=O)NCc1ccccc1 + [H] | 112.1
N-H: CC(=O)NCOC(=O)[N]Cc1ccccc1 + [H] | 107.5
C-N: CC(=O)NCO[C]=O + [NH]Cc1ccccc1 | 104.1
C-O: CC(=O)NC[O] + O=[C]NCc1ccccc1 | 101.8
C-H: CC(=O)N[CH]OC(=O)NCc1ccccc1 + [H] | 100.7
C-N: CC([NH])=O + [CH2]OC(=O)NCc1ccccc1 | 100.2
C-N: C[C]=O + [NH]COC(=O)NCc1ccccc1 | 99.9
C-H: [CH2]C(=O)NCOC(=O)NCc1ccccc1 + [H] | 99.0
C-C: [CH2]NC(=O)OCNC(C)=O + [c]1ccccc1 | 97.1
C-C: [CH3] + O=[C]NCOC(=O)NCc1ccccc1 | 89.7
C-O: [CH2]NC(C)=O + [O]C(=O)NCc1ccccc1 | 88.1
C-N: CC(=O)NCOC([NH])=O + [CH2]c1ccccc1 | 85.6
C-H: CC(=O)NCOC(=O)N[CH]c1ccccc1 + [H] | 83.3